# Bonds broken and formed (computed, gas phase, 298.15 K, bond dissociation enthalpies in kcal/mol, machine-learned potential, ±0.5 kcal/mol)

C=CC(C)OC=C[Si](C)(C)C + O -> CO + C=CCOC=C[Si](C)(C)C
Broken: C-C in C=CC(C)OC=C[Si](C)(C)C 74.1, O-H in O 118.6
Formed: C-O in CO 91.8, C-H in C=CCOC=C[Si](C)(C)C 82.7
ΔH = 192.7 - 174.5 = 18.2 kcal/mol

CCCNc1cccc(C(C)C)c1 + N -> CCN + CNc1cccc(C(C)C)c1
Broken: C-C in CCCNc1cccc(C(C)C)c1 80.1, N-H in N 107.2
Formed: C-N in CCN 85.1, C-H in CNc1cccc(C(C)C)c1 91.4
ΔH = 187.3 - 176.5 = 10.8 kcal/mol

COC(=O)c1nncs1 + Cl -> Clc1nncs1 + COC=O
Broken: C-C in COC(=O)c1nncs1 104.7, Cl-H in Cl 103.0
Formed: C-Cl in Clc1nncs1 93.9, C-H in COC=O 99.4
ΔH = 207.7 - 193.3 = 14.4 kcal/mol